# Conformers, computed (isolated molecules, atoms numbered as in the SMILES, hydrogens last, ±0.1 kcal/mol)

## CC(C)(C)[C@H]1CC[C@H]2COC[C@H]([C@@H](O)c3ccon3)[C@@H]21

| conformer | shape | relative energy (kcal/mol) |
| --- | --- | --- |
| 1 | C1-C2-C5-C6 -72°; C11-C12-C13-O14 -54°; C12-C13-O14-H42 31°; C12-C13-C15-C16 -146°; C7 on C8 equatorial; C13 on C12 axial; C5 on C20 equatorial; hydrogen bond O14-H···O10 1.94 Å | 0.00 |
| 2 | C1-C2-C5-C6 -173°; C11-C12-C13-O14 -3°; C12-C13-O14-H42 -42°; C12-C13-C15-C16 -110°; C7 on C8 equatorial; C13 on C12 axial; C5 on C20 equatorial; hydrogen bond O14-H···O10 1.97 Å | 1.91 |
| 3 | C1-C2-C5-C6 167°; C11-C12-C13-O14 -54°; C12-C13-O14-H42 39°; C12-C13-C15-C16 94°; C7 on C8 equatorial; C13 on C12 axial; C5 on C20 equatorial; hydrogen bond O14-H···O10 2.01 Å | 2.83 |
| 4 | C1-C2-C5-C6 -173°; C11-C12-C13-O14 61°; C12-C13-O14-H42 -88°; C12-C13-C15-C16 -68°; C7 on C8 equatorial; C13 on C12 axial; C5 on C20 equatorial | 3.10 |
| 5 | C1-C2-C5-C6 -52°; C11-C12-C13-O14 157°; C12-C13-O14-H42 139°; C12-C13-C15-C16 70°; C7 on C8 equatorial; C13 on C12 axial; C5 on C20 equatorial; hydrogen bond O14-H···N19 2.07 Å | 3.56 |

## CC(C)(C)[C@H]1CC[C@H]2COC[C@@H]([C@H](O)c3ccon3)[C@@H]21

| conformer | shape | relative energy (kcal/mol) |
| --- | --- | --- |
| 1 | C1-C2-C5-C6 167°; C11-C12-C13-O14 56°; C12-C13-O14-H42 -28°; C12-C13-C15-C16 148°; hydrogen bond O14-H···O10 1.91 Å | 0.00 |
| 2 | C1-C2-C5-C6 -56°; C11-C12-C13-O14 55°; C12-C13-O14-H42 -134°; C12-C13-C15-C16 -55°; C7 on C8 equatorial; C13 on C12 equatorial; C5 on C20 equatorial; hydrogen bond O14-H···N19 2.07 Å | 0.15 |
| 3 | C1-C2-C5-C6 72°; C11-C12-C13-O14 -44°; C12-C13-O14-H42 -177°; C12-C13-C15-C16 42°; C7 on C8 equatorial; C13 on C12 equatorial; C5 on C20 equatorial | 2.33 |